Conformers of CCc1ccc(Oc2ccccc2)o1 (calculated, gas phase, atoms numbered as in the SMILES, hydrogens last, machine-learned potential, ±0.004 eV)

conformer,shape,energy above the lowest (eV)
1,C1-C2-C3-C4 117°; C5-C6-O7-C8 -109°; C6-O7-C8-C9 9°,0.000
2,C1-C2-C3-C4 -2°; C5-C6-O7-C8 111°; C6-O7-C8-C9 -11°,0.005
3,C1-C2-C3-C4 0°; C5-C6-O7-C8 -2°; C6-O7-C8-C9 91°,0.059
4,C1-C2-C3-C4 -115°; C5-C6-O7-C8 7°; C6-O7-C8-C9 81°,0.059